**Conformers (computed, gas phase, atoms numbered as in the SMILES, hydrogens last, machine-learned potential, ±0.4 kJ/mol)**

**O[C@]12CCCC[C@H]1CCCS2**

conformer	shape	energy above the lowest (kJ/mol)
1	H12-O1-C2-C3 -56°; O1 on C2 axial; S11 on C2 equatorial; C8 on C7 axial; O1 on C2 equatorial; C3 on C2 axial; C6 on C7 equatorial	0.00
2	H12-O1-C2-C3 -76°	5.39
3	H12-O1-C2-C3 -66°	11.04
4	H12-O1-C2-C3 -64°	12.18
5	H12-O1-C2-C3 -66°	17.72

**OCC[C@H](CO)COc1ccccc1**

conformer	shape	energy above the lowest (kJ/mol)
1	H15-O1-C2-C3 -68°; O1-C2-C3-C4 -71°; C2-C3-C4-C5 67°; C3-C4-C5-O6 -76°; C4-C5-O6-H23 66°; hydrogen bond O6-H···O1 1.84 Å	0.00
2	H15-O1-C2-C3 73°; O1-C2-C3-C4 -78°; C2-C3-C4-C5 -173°; C3-C4-C5-O6 171°; C4-C5-O6-H23 177°	2.19
3	H15-O1-C2-C3 177°; O1-C2-C3-C4 56°; C2-C3-C4-C5 176°; C3-C4-C5-O6 173°; C4-C5-O6-H23 174°	5.40
4	H15-O1-C2-C3 70°; O1-C2-C3-C4 -78°; C2-C3-C4-C5 -170°; C3-C4-C5-O6 -69°; C4-C5-O6-H23 68°	7.08
5	H15-O1-C2-C3 175°; O1-C2-C3-C4 54°; C2-C3-C4-C5 178°; C3-C4-C5-O6 162°; C4-C5-O6-H23 50°	7.26

**C=C(/C=C/C1CCC1)NC(C)=O**

conformer	shape	energy above the lowest (kJ/mol)
1	C1-C2-C3-C4 -172°; C3-C4-C5-C6 128°; C1-C2-N9-C10 10°; C2-N9-C10-C11 177°	0.00
2	C1-C2-C3-C4 -171°; C3-C4-C5-C6 -130°; C1-C2-N9-C10 9°; C2-N9-C10-C11 178°	4.56
3	C1-C2-C3-C4 -170°; C3-C4-C5-C6 -130°; C1-C2-N9-C10 43°; C2-N9-C10-C11 3°	5.81
4	C1-C2-C3-C4 -36°; C3-C4-C5-C6 127°; C1-C2-N9-C10 154°; C2-N9-C10-C11 -179°	11.97

**COCC(OC(C)=O)OC(C)=O**

conformer	shape	energy above the lowest (kJ/mol)
1	C1-O2-C3-C4 -180°; O2-C3-C4-O5 176°; C3-C4-O5-C6 -95°; C4-O5-C6-C7 -171°; C3-C4-O9-C10 164°	0.00
2	C1-O2-C3-C4 -178°; O2-C3-C4-O5 65°; C3-C4-O5-C6 -116°; C4-O5-C6-C7 -174°; C3-C4-O9-C10 170°	2.98
3	C1-O2-C3-C4 96°; O2-C3-C4-O5 177°; C3-C4-O5-C6 -99°; C4-O5-C6-C7 -169°; C3-C4-O9-C10 167°	3.65
4	C1-O2-C3-C4 174°; O2-C3-C4-O5 151°; C3-C4-O5-C6 55°; C4-O5-C6-C7 176°; C3-C4-O9-C10 151°	8.90
5	C1-O2-C3-C4 -180°; O2-C3-C4-O5 57°; C3-C4-O5-C6 83°; C4-O5-C6-C7 179°; C3-C4-O9-C10 -83°	10.36

**C[Si](C)(C)[C@H]1NC(=O)[C@H]1[SiH3]**

conformer	shape	energy above the lowest (kJ/mol)
1	C1-Si2-C5-N6 -57°	0.00
2	C1-Si2-C5-N6 -42°	1.64

**CC(=O)OCCc1ccc(C#N)cc1**

conformer	shape	energy above the lowest (kJ/mol)
1	C1-C2-O4-C5 179°; C2-O4-C5-C6 -81°; O4-C5-C6-C7 -180°; C5-C6-C7-C8 94°	0.00
2	C1-C2-O4-C5 179°; C2-O4-C5-C6 -76°; O4-C5-C6-C7 -54°; C5-C6-C7-C8 -80°	0.99
3	C1-C2-O4-C5 180°; C2-O4-C5-C6 -175°; O4-C5-C6-C7 65°; C5-C6-C7-C8 85°	1.64
4	C1-C2-O4-C5 175°; C2-O4-C5-C6 -103°; O4-C5-C6-C7 61°; C5-C6-C7-C8 -98°	1.69
5	C1-C2-O4-C5 -180°; C2-O4-C5-C6 180°; O4-C5-C6-C7 -180°; C5-C6-C7-C8 -89°	3.11